Calculated tautomers (isolated molecules, 298.15 K, ±1.5 kJ/mol)

tautomer A: tautomer B; ΔH (A to B) (kJ/mol); ΔG (A to B) (kJ/mol)
- C#CC(C)C=[N+]([O-])O: C#CC(C)C[N+](=O)[O-]; -51.5; -51.3